# Calculated reaction enthalpies from bond strengths (isolated molecules, 298.15 K, bond dissociation enthalpies in kJ/mol, ±1.9 kJ/mol)

CCC1=NNCC1 + N (ammonia) -> NCC1=NNCC1 + C (methane); broken C-C in CCC1=NNCC1 306.4, N-H in N (ammonia) 448.6; formed C-N in NCC1=NNCC1 289.1, C-H in C (methane) 438.0; ΔH 755.0 - 727.1 = 27.9 kJ/mol